Proton affinities, computed (isolated molecules, 298.15 K, machine-learned potential, ±1.9 kJ/mol):

ON=CC1CCOCS1:

| ion formed | atom | proton affinity (kJ/mol) |
| --- | --- | --- |
| O[NH+]=CC1CCOCS1 | N | 860 |
| ON=CC1CCOC[SH+]1 | S | 846 |

NCCSCCO:

| ion formed | atom | proton affinity (kJ/mol) |
| --- | --- | --- |
| [NH3+]CCSCCO | N | 965 |
| NCC[SH+]CCO | S | 879 |

C#CC1CC1C=CO:

| ion formed | atom | proton affinity (kJ/mol) |
| --- | --- | --- |
| C#CC1CC1C=C[OH2+] | O | 795 |